**Proton affinities, calculated (gas phase, 298.15 K, machine-learned potential, ±0.6 kcal/mol)**

CS(=O)(=O)C1CCCC(C#N)C1

| ion formed | atom | proton affinity (kcal/mol) |
| --- | --- | --- |
| CS(=O)(=[OH+])C1CCCC(C#N)C1 | O | 197.9 |
| CS(=O)(=O)C1CCCC(C#[NH+])C1 | N | 193.7 |

CC(=O)C(=O)CC(=O)c1cccs1

| ion formed | atom | proton affinity (kcal/mol) |
| --- | --- | --- |
| CC(=O)C(=O)CC(=[OH+])c1cccs1 | O | 212.4 |